Calculated vibrations (isolated molecules, harmonic):

Cc1cncc2c1NC[C@@H](S)[C@@H]2C(C)(C)C, C13H20N2S

Vibrational wavenumbers, cm⁻¹: 57, 66, 78, 127, 165, 184, 205, 212, 217, 250, 261, 270, 282, 287, 318, 324, 331, 350, 365, 393, 412, 453, 486, 495, 533, 556, 584, 604, 703, 712, 753, 778, 797, 848, 892, 919, 936, 941, 950, 954, 963, 975, 1001, 1020, 1044, 1050, 1062, 1066, 1088, 1149, 1176, 1214, 1221, 1256, 1263, 1265, 1283, 1292, 1302, 1321, 1342, 1354, 1367, 1399, 1400, 1404, 1418, 1431, 1456, 1469, 1487, 1491, 1495, 1495, 1503, 1515, 1518, 1525, 1527, 1555, 1638, 1642, 2691, 3015, 3022, 3023, 3027, 3038, 3042, 3071, 3092, 3097, 3099, 3102, 3104, 3107, 3116, 3126, 3132, 3150, 3154, 3660
Zero-point energy: 8.453 eV
Entropy at 298.15 K (vibrations below 60 cm^-1 counted as 60): 523.8 J/(mol K)
Rotational constants (GHz): 0.627, 0.432, 0.359

Cc1cncc2cc([C@@H](O)[C@@H](O)S(N)(=O)=O)cc(NC(F)F)c12, C13H15F2N3O4S

Vibrational wavenumbers, cm⁻¹: 11, 36, 41, 54, 70, 78, 108, 114, 139, 174, 182, 210, 221, 240, 250, 270, 289, 299, 310, 313, 322, 361, 367, 414, 452, 456, 476, 487, 496, 505, 517, 530, 555, 565, 582, 591, 614, 623, 646, 652, 672, 713, 728, 769, 801, 805, 841, 866, 887, 893, 909, 948, 962, 1008, 1021, 1035, 1062, 1072, 1087, 1093, 1109, 1127, 1129, 1155, 1180, 1206, 1235, 1241, 1258, 1262, 1293, 1316, 1324, 1339, 1367, 1387, 1396, 1399, 1412, 1422, 1428, 1433, 1442, 1457, 1472, 1499, 1518, 1524, 1562, 1597, 1619, 1635, 1673, 3031, 3066, 3094, 3105, 3133, 3138, 3147, 3164, 3171, 3221, 3536, 3634, 3652, 3707, 3724
Zero-point energy: 7.856 eV
Entropy at 298.15 K (vibrations below 60 cm^-1 counted as 60): 629.3 J/(mol K)
Rotational constants (GHz): 0.330, 0.181, 0.138

Cc1cnccc1/C=N/c1cnc(CCO)c(F)c1, C14H14FN3O

Vibrational wavenumbers, cm⁻¹: 19, 32, 44, 48, 107, 112, 146, 164, 183, 189, 213, 227, 261, 269, 304, 360, 377, 412, 438, 477, 493, 508, 525, 549, 579, 596, 603, 646, 659, 732, 756, 757, 762, 827, 855, 879, 887, 920, 925, 946, 957, 994, 1006, 1009, 1019, 1064, 1072, 1075, 1102, 1134, 1171, 1194, 1210, 1220, 1245, 1258, 1259, 1275, 1306, 1318, 1336, 1384, 1397, 1404, 1423, 1442, 1450, 1453, 1470, 1498, 1499, 1508, 1514, 1526, 1603, 1605, 1638, 1648, 1678, 3015, 3038, 3040, 3070, 3084, 3105, 3106, 3130, 3158, 3177, 3182, 3215, 3219, 3755
Zero-point energy: 7.095 eV
Entropy at 298.15 K (vibrations below 60 cm^-1 counted as 60): 553.2 J/(mol K)
Rotational constants (GHz): 0.919, 0.140, 0.126